**Calculated geometry (isolated molecules, Å, at the energy minimum)**

19
C8H8O2S
H -2.3339 -2.9718 -0.0045
C 3.1733 1.8781 -0.1062
H 1.7744 -0.2934 -1.1931
H -0.4296 -1.7245 -1.2249
S -0.6502 0.9750 1.1683
H 3.6541 0.9152 0.0644
C -3.0025 -2.1331 -0.1972
O 1.6537 2.8091 1.4808
H -4.0129 -2.3931 0.1006
O -3.2687 -0.3895 1.4105
H 3.8220 2.6787 0.2331
C -2.5583 -0.9239 0.5830
H 2.9958 1.9758 -1.1770
C 0.9136 -0.0997 -0.5714
C -0.2693 -0.8678 -0.5884
H -2.9742 -1.9250 -1.2665
C 1.8711 1.9531 0.6471
C -1.2056 -0.3983 0.3061
C 0.8471 0.9351 0.3353

Structure: CC(=O)c1ccc(C(C)=O)s1

18
C5H4F3O5P
O -1.0284 -0.1794 -0.7155
F -3.0981 -2.8509 0.3580
C -1.4459 -1.3053 -0.0686
C 0.6725 -0.9600 0.5272
O 2.3017 2.9763 -1.1998
O 1.0236 2.7284 0.8843
H 1.4517 2.8382 1.7378
C -2.8414 -1.7358 -0.3272
P 1.9211 1.9130 -0.1130
H 1.6536 -1.0344 0.9577
H 3.0825 2.7206 -1.6985
F -3.0598 -1.9872 -1.6210
H -0.5303 -2.7015 1.3120
F -3.7329 -0.8116 0.0423
O 3.0082 1.1501 0.4744
C -0.4616 -1.8193 0.7021
C 0.2490 -0.0046 -0.3350
O 0.8347 1.0633 -0.9173

Structure: O=P(O)(O)Oc1ccc(C(F)(F)F)o1

47
C14H24ClN3O3S2
C 0.0989 0.2203 1.1176
O 2.0274 -0.9507 -1.2460
H -0.5338 0.4356 -1.3472
H -0.8317 0.7930 1.1256
H -0.2187 -1.7692 -0.9821
H 1.7831 -0.4619 -2.0480
H 2.5255 2.5413 -1.8822
N 0.4720 -0.8933 4.1168
N 0.9315 1.2993 -2.4688
O -2.8545 -0.2605 -0.0296
C -2.1852 -1.0353 -0.6629
H 1.4716 -1.9045 2.2125
C 1.0268 0.8905 0.0650
H -3.6806 -1.0584 -3.5107
C -0.0248 1.2226 -3.5674
H 0.6525 2.7364 1.1407
S -1.5722 -1.5340 2.4048
H 0.5638 0.3795 2.0915
C 2.2726 0.0769 -0.3022
H 0.5081 1.2563 -4.5159
S 0.7576 -0.8694 5.7453
C -3.6142 -0.7208 -2.4828
N -1.5181 -1.6910 5.0213
H 0.5029 -3.2304 1.5637
H 2.1566 1.9372 1.5920
H -3.5060 0.3602 -2.4373
H 1.0983 3.4183 -2.4693
H -0.3711 2.1466 -1.0203
C -0.2843 -1.2771 1.0969
C -0.8088 -1.4738 6.0819
C -0.9634 -1.7752 -0.1863
H 3.0377 0.7567 -0.6898
H -1.2584 -2.8195 -0.0509
Cl -1.3585 -1.7602 7.6660
H 1.5193 -2.2811 0.4769
H -0.7450 2.0537 -3.5446
C 0.8851 -2.2303 1.3588
C -0.7478 -1.3493 3.9282
H -4.4996 -1.0121 -1.9238
H 2.0535 2.8296 0.0753
C 0.1998 1.2207 -1.1985
C 1.7159 2.5184 -2.6049
H 2.1547 2.5488 -3.6006
C 1.5041 2.1778 0.7510
H 2.6852 -0.3881 0.5928
H -0.5767 0.2854 -3.5097
O -2.4510 -1.3589 -1.9430

Structure: COC(=O)C[C@@](C)(C[C@@](C)(CO)CN(C)C)Sc1nsc(Cl)n1